Conformers, computed (gas phase, atoms numbered as in the SMILES, hydrogens last, from a machine-learned potential, ±0.1 kcal/mol)

**CC(=O)CCC(=O)/C=C\CC(=O)O**

| conformer | shape | ΔE (kcal/mol) |
| --- | --- | --- |
| 1 | C1-C2-C4-C5 175°; C2-C4-C5-C6 -63°; C4-C5-C6-O7 -22°; C5-C6-C8-C9 -150°; C8-C9-C10-C11 -95°; hydrogen bond O13-H···O7 1.76 Å | 0.00 |
| 2 | C1-C2-C4-C5 -163°; C2-C4-C5-C6 66°; C4-C5-C6-O7 11°; C5-C6-C8-C9 -153°; C8-C9-C10-C11 -94°; hydrogen bond O13-H···O7 1.77 Å | 0.58 |
| 3 | C1-C2-C4-C5 177°; C2-C4-C5-C6 176°; C4-C5-C6-O7 -3°; C5-C6-C8-C9 -155°; C8-C9-C10-C11 -93°; hydrogen bond O13-H···O7 1.77 Å | 1.67 |
| 4 | C1-C2-C4-C5 -151°; C2-C4-C5-C6 66°; C4-C5-C6-O7 3°; C5-C6-C8-C9 -179°; C8-C9-C10-C11 66° | 1.89 |
| 5 | C1-C2-C4-C5 179°; C2-C4-C5-C6 179°; C4-C5-C6-O7 -1°; C5-C6-C8-C9 -179°; C8-C9-C10-C11 178° | 2.15 |

**CC(=O)CCC(=O)/C=C\CO**

| conformer | shape | ΔE (kcal/mol) |
| --- | --- | --- |
| 1 | C1-C2-C4-C5 -164°; C2-C4-C5-C6 66°; C4-C5-C6-O7 10°; C5-C6-C8-C9 159°; C8-C9-C10-O11 72°; hydrogen bond O11-H···O7 1.97 Å | 0.00 |
| 2 | C1-C2-C4-C5 -178°; C2-C4-C5-C6 -62°; C4-C5-C6-O7 -37°; C5-C6-C8-C9 -131°; C8-C9-C10-O11 108°; hydrogen bond O11-H···O3 2.13 Å | 1.10 |
| 3 | C1-C2-C4-C5 -153°; C2-C4-C5-C6 67°; C4-C5-C6-O7 3°; C5-C6-C8-C9 178°; C8-C9-C10-O11 -178° | 1.12 |
| 4 | C1-C2-C4-C5 -180°; C2-C4-C5-C6 -178°; C4-C5-C6-O7 1°; C5-C6-C8-C9 165°; C8-C9-C10-O11 68°; hydrogen bond O11-H···O7 1.96 Å | 1.24 |

**CC(=O)CCC(=O)/C=C\Cl**

| conformer | shape | ΔE (kcal/mol) |
| --- | --- | --- |
| 1 | C1-C2-C4-C5 -154°; C2-C4-C5-C6 66°; C4-C5-C6-O7 3°; C5-C6-C8-C9 -1° | 0.00 |
| 2 | C1-C2-C4-C5 -154°; C2-C4-C5-C6 68°; C4-C5-C6-O7 4°; C5-C6-C8-C9 -175° | 0.97 |
| 3 | C1-C2-C4-C5 -180°; C2-C4-C5-C6 -179°; C4-C5-C6-O7 0°; C5-C6-C8-C9 0° | 1.21 |
| 4 | C1-C2-C4-C5 -179°; C2-C4-C5-C6 -180°; C4-C5-C6-O7 0°; C5-C6-C8-C9 178° | 2.03 |